Conformers of N#CC[C@@H]1CC[C@@H]1CO (computed, gas phase, atoms numbered as in the SMILES, hydrogens last, from a machine-learned potential, ±0.1 kcal/mol)

conformer  shape                                                    energy above the lowest (kcal/mol)
1          C2-C3-C4-C5 45°; C6-C7-C8-O9 -170°; C7-C8-O9-H20 159°    0.00
2          C2-C3-C4-C5 172°; C6-C7-C8-O9 -47°; C7-C8-O9-H20 174°    0.04
3          C2-C3-C4-C5 -65°; C6-C7-C8-O9 -172°; C7-C8-O9-H20 -173°  0.63
4          C2-C3-C4-C5 40°; C6-C7-C8-O9 -170°; C7-C8-O9-H20 -71°    1.69
5          C2-C3-C4-C5 173°; C6-C7-C8-O9 71°; C7-C8-O9-H20 175°     1.72